# Geometry (calculated, gas phase, Å, at the energy minimum)

38
C13H19N3O2S
C 1.360 -0.252 -3.027
C -1.979 2.328 2.680
H -0.135 -1.453 -4.764
H -2.777 -1.130 3.914
C 3.793 -0.819 -2.098
C 1.538 -1.049 -1.891
H -2.800 4.030 1.767
H -2.756 2.293 3.434
H 0.122 0.850 -4.361
H -0.546 -1.513 -1.631
N -0.901 -1.307 2.513
C -2.014 3.289 1.757
H -0.297 -2.811 1.230
S -0.164 0.749 0.099
H -0.540 1.240 3.780
C -1.712 -0.128 2.673
H -0.633 0.504 -2.810
H 0.585 -2.691 -0.975
N 2.760 -1.330 -1.429
C -0.670 -1.785 1.163
H -1.280 3.369 0.967
C 2.517 0.216 -3.633
C 0.398 -1.622 -1.098
H -0.057 -1.276 3.069
N 3.746 -0.055 -3.186
H -1.637 -1.826 0.657
O -0.682 -1.049 -4.087
C 0.181 1.329 1.782
C -0.971 1.216 2.772
H 2.453 0.844 -4.515
C 0.008 0.089 -3.585
H 1.302 -1.011 0.744
O -2.459 -0.224 3.873
H 0.502 2.366 1.699
H 4.777 -1.053 -1.714
H -2.381 -0.094 1.807
C 0.306 -0.994 0.293
H 1.043 0.760 2.130
SMILES: C=C[C@@H]1CS[C@H](Cc2ncncc2CO)CN[C@H]1O